Conformers (calculated, isolated molecules, atoms numbered as in the SMILES, hydrogens last, ±0.4 kJ/mol)

CC(=O)C/C=C(/O)CP(C)C:

| conformer | shape | ΔE (kJ/mol) |
| --- | --- | --- |
| 1 | C1-C2-C4-C5 -69°; C2-C4-C5-C6 -77°; C5-C6-O7-H18 -163°; C5-C6-C8-P9 129°; C6-C8-P9-C10 -73° | 0.00 |
| 2 | C1-C2-C4-C5 -57°; C2-C4-C5-C6 -66°; C5-C6-O7-H18 0°; C5-C6-C8-P9 102°; C6-C8-P9-C10 91° | 3.95 |
| 3 | C1-C2-C4-C5 171°; C2-C4-C5-C6 -124°; C5-C6-O7-H18 -1°; C5-C6-C8-P9 94°; C6-C8-P9-C10 -56° | 4.43 |
| 4 | C1-C2-C4-C5 -68°; C2-C4-C5-C6 -73°; C5-C6-O7-H18 160°; C5-C6-C8-P9 -123°; C6-C8-P9-C10 76° | 4.55 |
| 5 | C1-C2-C4-C5 108°; C2-C4-C5-C6 -124°; C5-C6-O7-H18 -1°; C5-C6-C8-P9 82°; C6-C8-P9-C10 166° | 6.43 |

CC(=O)C/C=C(/O)CS:

| conformer | shape | ΔE (kJ/mol) |
| --- | --- | --- |
| 1 | C1-C2-C4-C5 158°; C2-C4-C5-C6 72°; C5-C6-O7-H16 150°; C5-C6-C8-S9 -124°; C6-C8-S9-H19 63° | 0.00 |
| 2 | C1-C2-C4-C5 -80°; C2-C4-C5-C6 -78°; C5-C6-O7-H16 -154°; C5-C6-C8-S9 129°; C6-C8-S9-H19 -67° | 0.58 |
| 3 | C1-C2-C4-C5 -76°; C2-C4-C5-C6 -74°; C5-C6-O7-H16 159°; C5-C6-C8-S9 -136°; C6-C8-S9-H19 62° | 1.97 |
| 4 | C1-C2-C4-C5 56°; C2-C4-C5-C6 66°; C5-C6-O7-H16 2°; C5-C6-C8-S9 -105°; C6-C8-S9-H19 -61° | 6.26 |

19
CC(=O)C/C=C(/O)CS conformer 1, 0.00 kJ/mol
C 2.169 1.912 -0.676
C 1.085 1.044 -0.095
O 0.280 1.472 0.701
C 1.047 -0.394 -0.602
C 0.352 -1.363 0.301
C -0.967 -1.417 0.490
O -1.488 -2.350 1.341
C -1.976 -0.548 -0.187
S -3.000 0.347 1.023
H 1.990 2.954 -0.428
H 2.225 1.782 -1.757
H 3.130 1.600 -0.265
H 2.071 -0.716 -0.791
H 0.578 -0.337 -1.590
H 0.962 -2.040 0.882
H -2.295 -1.975 1.716
H -2.679 -1.164 -0.749
H -1.512 0.163 -0.861
H -1.974 1.031 1.548

19
CC(=O)C/C=C(/O)CS conformer 2, 0.58 kJ/mol
C -0.741 -2.560 -0.193
C 0.345 -1.580 0.159
O 1.377 -1.504 -0.474
C 0.066 -0.641 1.320
C -0.802 0.487 0.822
C -0.344 1.526 0.116
O -1.210 2.503 -0.276
C 1.089 1.754 -0.250
S 1.294 2.091 -2.027
H -0.538 -3.021 -1.154
H -0.785 -3.330 0.579
H -1.710 -2.060 -0.208
H 1.018 -0.289 1.709
H -0.454 -1.175 2.115
H -1.866 0.445 1.008
H -0.844 2.909 -1.072
H 1.718 0.915 0.025
H 1.453 2.659 0.240
H 0.933 0.869 -2.439

19
CC(=O)C/C=C(/O)CS conformer 3, 1.97 kJ/mol
C -0.587 2.728 -0.474
C -0.144 1.697 0.530
O -0.731 1.518 1.575
C 1.062 0.855 0.154
C 0.664 -0.196 -0.851
C -0.044 -1.291 -0.553
O -0.423 -2.133 -1.555
C -0.519 -1.654 0.819
S -0.252 -3.414 1.206
H -1.562 3.119 -0.204
H -0.613 2.296 -1.474
H 0.141 3.541 -0.487
H 1.460 0.417 1.068
H 1.832 1.491 -0.283
H 0.916 -0.039 -1.892
H -0.604 -2.994 -1.156
H -1.601 -1.529 0.881
H -0.077 -1.024 1.582
H 1.083 -3.388 1.113

19
CC(=O)C/C=C(/O)CS conformer 4, 6.26 kJ/mol
C -0.299 1.954 -1.273
C 0.915 1.338 -0.630
O 1.904 1.051 -1.269
C 0.841 1.054 0.862
C -0.331 0.183 1.236
C -0.449 -1.092 0.852
O -1.516 -1.885 1.169
C 0.528 -1.837 0.012
S -0.070 -2.048 -1.697
H -1.051 1.175 -1.400
H -0.727 2.732 -0.641
H -0.034 2.355 -2.247
H 0.748 2.012 1.377
H 1.792 0.614 1.158
H -1.130 0.622 1.823
H -2.154 -1.367 1.667
H 0.724 -2.816 0.445
H 1.465 -1.294 -0.079
H -1.158 -2.751 -1.364

CC(=O)C/C=C(\O)C[N+](=O)[O-]:

| conformer | shape | ΔE (kJ/mol) |
| --- | --- | --- |
| 1 | C1-C2-C4-C5 -103°; C2-C4-C5-C6 -68°; C5-C6-O7-H18 24°; C5-C6-C8-N9 11°; C6-C8-N9-O10 93°; hydrogen bond O7-H···O3 1.79 Å | 0.00 |
| 2 | C1-C2-C4-C5 -102°; C2-C4-C5-C6 -65°; C5-C6-O7-H18 18°; C5-C6-C8-N9 114°; C6-C8-N9-O10 -42°; hydrogen bond O7-H···O3 1.82 Å | 0.49 |
| 3 | C1-C2-C4-C5 -173°; C2-C4-C5-C6 128°; C5-C6-O7-H18 159°; C5-C6-C8-N9 -123°; C6-C8-N9-O10 122°; hydrogen bond O7-H···O11 1.97 Å | 4.50 |

CC(=O)C/C=C(/O)Cc1ccc(C#N)cc1:

| conformer | shape | ΔE (kJ/mol) |
| --- | --- | --- |
| 1 | C1-C2-C4-C5 -64°; C2-C4-C5-C6 -80°; C5-C6-O7-H23 -2°; C5-C6-C8-C9 115°; C6-C8-C9-C10 -101° | 0.00 |
| 2 | C1-C2-C4-C5 50°; C2-C4-C5-C6 72°; C5-C6-O7-H23 2°; C5-C6-C8-C9 -107°; C6-C8-C9-C10 111° | 0.38 |
| 3 | C1-C2-C4-C5 159°; C2-C4-C5-C6 -105°; C5-C6-O7-H23 0°; C5-C6-C8-C9 59°; C6-C8-C9-C10 -148° | 1.69 |
| 4 | C1-C2-C4-C5 79°; C2-C4-C5-C6 83°; C5-C6-O7-H23 159°; C5-C6-C8-C9 -128°; C6-C8-C9-C10 81° | 1.93 |
| 5 | C1-C2-C4-C5 -73°; C2-C4-C5-C6 -78°; C5-C6-O7-H23 2°; C5-C6-C8-C9 -84°; C6-C8-C9-C10 -59° | 3.10 |

CC(=O)C/C=C(\O)Cc1ccc(C#N)cc1:

| conformer | shape | ΔE (kJ/mol) |
| --- | --- | --- |
| 1 | C1-C2-C4-C5 97°; C2-C4-C5-C6 67°; C5-C6-O7-H23 -21°; C5-C6-C8-C9 110°; C6-C8-C9-C10 -99°; hydrogen bond O7-H···O3 1.83 Å | 0.00 |
| 2 | C1-C2-C4-C5 -100°; C2-C4-C5-C6 -67°; C5-C6-O7-H23 22°; C5-C6-C8-C9 -110°; C6-C8-C9-C10 -76°; hydrogen bond O7-H···O3 1.82 Å | 0.01 |
| 3 | C1-C2-C4-C5 99°; C2-C4-C5-C6 68°; C5-C6-O7-H23 -20°; C5-C6-C8-C9 -111°; C6-C8-C9-C10 -78°; hydrogen bond O7-H···O3 1.83 Å | 1.30 |
| 4 | C1-C2-C4-C5 -99°; C2-C4-C5-C6 -68°; C5-C6-O7-H23 20°; C5-C6-C8-C9 112°; C6-C8-C9-C10 109°; hydrogen bond O7-H···O3 1.84 Å | 1.77 |

CC(=O)C/C=C(/O)Cc1ccccc1:

| conformer | shape | ΔE (kJ/mol) |
| --- | --- | --- |
| 1 | C1-C2-C4-C5 -77°; C2-C4-C5-C6 -82°; C5-C6-O7-H21 -159°; C5-C6-C8-C9 130°; C6-C8-C9-C10 -81° | 0.00 |
| 2 | C1-C2-C4-C5 75°; C2-C4-C5-C6 80°; C5-C6-O7-H21 159°; C5-C6-C8-C9 -130°; C6-C8-C9-C10 83° | 0.04 |
| 3 | C1-C2-C4-C5 -84°; C2-C4-C5-C6 118°; C5-C6-O7-H21 1°; C5-C6-C8-C9 -81°; C6-C8-C9-C10 128° | 1.05 |
| 4 | C1-C2-C4-C5 -154°; C2-C4-C5-C6 106°; C5-C6-O7-H21 0°; C5-C6-C8-C9 -60°; C6-C8-C9-C10 -35° | 1.11 |
| 5 | C1-C2-C4-C5 -38°; C2-C4-C5-C6 -79°; C5-C6-O7-H21 -3°; C5-C6-C8-C9 100°; C6-C8-C9-C10 70° | 2.19 |